Computed acidities (gas phase, 298.15 K, machine-learned potential, ±1.9 kJ/mol)

C#CC=CC1CC1C#C:

ion formed	atom	deprotonation enthalpy (kJ/mol)
[C-]#CC=CC1CC1C#C	C	1548
[C-]#CC1CC1C=CC#C	C	1572

CC(N)CC(C)(C)C:

ion formed	atom	deprotonation enthalpy (kJ/mol)
CC([NH-])CC(C)(C)C	N	1632

CSC(C)(C)CC=O:

ion formed	atom	deprotonation enthalpy (kJ/mol)
CSC(C)(C)[CH-]C=O	C	1493

O=C(O)CC(=O)OBr:

ion formed	atom	deprotonation enthalpy (kJ/mol)
O=C(O)[CH-]C(=O)OBr	C	1370
O=C([O-])CC(=O)OBr	O	1387